Isomers of C8H11NO (calculated, isolated molecules, 298.15 K, ±0.8 kJ/mol):

isomer: relative enthalpy (kJ/mol)
CC#C/N=C\C=C/CCO: 10
CC#C/N=C/C=C\CCO: 6
CC#C/N=C\C=C\CCO: 3
CC#C/N=C/C=C/CCO: 0